A relaxed molecule: computed positions (Å); atoms in no particular order

C1: at (-0.53, -3.43, -0.96)
H2: at (0.62, 4.09, -0.43)
C3: at (-0.08, 2.14, 0.24)
H4: at (-0.12, -4.38, -1.27)
C5: at (-1.60, -0.99, -0.13)
H6: at (1.37, -2.62, -0.35)
O7: at (1.92, -0.36, 0.43)
H8: at (-3.49, -1.77, -0.76)
C9: at (0.95, 3.22, 0.14)
H10: at (-2.55, -3.95, -1.47)
C11: at (0.17, 1.02, 1.23)
C12: at (-0.23, -1.23, -0.01)
H13: at (3.07, 3.54, -0.31)
H14: at (-2.01, -0.03, 0.16)
C15: at (-1.90, -3.19, -1.07)
C16: at (-2.43, -1.97, -0.66)
H17: at (-0.78, 0.80, 1.73)
O18: at (-1.06, 2.17, -0.47)
C19: at (0.30, -2.45, -0.44)
C20: at (0.72, -0.22, 0.53)
H21: at (2.68, 1.87, 0.37)
O22: at (1.71, 3.50, 1.31)
H23: at (0.90, 1.33, 1.97)
C24: at (2.38, 2.90, 0.22)

Bonds of each atom but hydrogen, with their lengths:
C1: H4 1.08, C15 1.40, C19 1.39
C3: C9 1.50, C11 1.52, O18 1.21
C5: C12 1.40, H14 1.08, C16 1.39
O7: C20 1.21
C9: H2 1.09, C3 1.50, O22 1.42, C24 1.47
C11: C3 1.52, H17 1.10, C20 1.53, H23 1.08
C12: C5 1.40, C19 1.40, C20 1.49
C15: C1 1.40, H10 1.08, C16 1.39
C16: C5 1.39, H8 1.08, C15 1.39
O18: C3 1.21
C19: C1 1.39, H6 1.09, C12 1.40
C20: O7 1.21, C11 1.53, C12 1.49
O22: C9 1.42, C24 1.41
C24: C9 1.47, H13 1.08, H21 1.08, O22 1.41

Double bonds: C3=O18, O7=C20
Aromatic bonds: C1:C15, C1:C19, C5:C12, C5:C16, C12:C19, C15:C16

SMILES: O=C(CC(=O)[C@@H]1CO1)c1ccccc1

Atoms in the order of the SMILES: O7, C20, C11, C3, O18, C9, C24, O22, C12, C19, C1, C15, C16, C5